Computed conformers of CC(C)(C)CC(=O)O/N=C/S(C)(=O)=O (gas phase, atoms numbered as in the SMILES, hydrogens last, ±0.1 kcal/mol)

conformer: shape | ΔE (kcal/mol)
- 1: C1-C2-C5-C6 175°; C2-C5-C6-O7 77°; C5-C6-O8-N9 176°; C6-O8-N9-C10 178°; N9-C10-S11-C12 1° | 0.00
- 2: C1-C2-C5-C6 -61°; C2-C5-C6-O7 0°; C5-C6-O8-N9 180°; C6-O8-N9-C10 179°; N9-C10-S11-C12 0° | 0.36
- 3: C1-C2-C5-C6 55°; C2-C5-C6-O7 37°; C5-C6-O8-N9 -175°; C6-O8-N9-C10 -177°; N9-C10-S11-C12 -1° | 0.57